**Isomers of C8H14O2, calculated (isolated molecules, 298.15 K, ±0.8 kJ/mol)**

| isomer | enthalpy above the lowest of these (kJ/mol) |
| --- | --- |
| CC[C@@H](CC=O)C[C@H]1CO1 | 1.3 |
| CC[C@@H](CC=O)C[C@@H]1CO1 | 0.0 |